Computed electron affinities of radicals (gas phase, 298.15 K, ±0.5 kcal/mol)

radical: anion, electron affinity (kcal/mol)
CC(=O)[C]1CO1: CC(=O)[C-]1CO1, 33.3
O=C([C]1CO1)c1ccc(F)cc1: O=C(c1ccc(F)cc1)[C-]1CO1, 42.7
[CH2]C(=O)C1CO1: [CH2-]C(=O)C1CO1, 46.6
O=C([C]1CO1)c1ccc(C(F)(F)F)cc1: O=C(c1ccc(C(F)(F)F)cc1)[C-]1CO1, 47.8